# Conformers, computed (isolated molecules, atoms numbered as in the SMILES, hydrogens last, machine-learned potential, ±0.1 kcal/mol)

## O=C(CCCl)CCCO

conformer: shape, ΔE (kcal/mol)
1: O1-C2-C3-C4 -27°; C2-C3-C4-Cl5 -72°; O1-C2-C6-C7 -18°; C2-C6-C7-C8 -79°; C6-C7-C8-O9 50°; hydrogen bond O9-H···O1 2.29 Å, 0.00
2: O1-C2-C3-C4 5°; C2-C3-C4-Cl5 179°; O1-C2-C6-C7 14°; C2-C6-C7-C8 81°; C6-C7-C8-O9 -50°; hydrogen bond O9-H···O1 2.25 Å, 0.05
3: O1-C2-C3-C4 -27°; C2-C3-C4-Cl5 -72°; O1-C2-C6-C7 87°; C2-C6-C7-C8 -54°; C6-C7-C8-O9 -49°; hydrogen bond O9-H···O1 2.22 Å, 0.25
4: O1-C2-C3-C4 -3°; C2-C3-C4-Cl5 -179°; O1-C2-C6-C7 82°; C2-C6-C7-C8 -51°; C6-C7-C8-O9 -49°; hydrogen bond O9-H···O1 2.14 Å, 0.58
5: O1-C2-C3-C4 6°; C2-C3-C4-Cl5 -179°; O1-C2-C6-C7 12°; C2-C6-C7-C8 70°; C6-C7-C8-O9 59°, 0.69

## O=C(CCCl)CCc1ccccc1

1: O1-C2-C3-C4 -6°; C2-C3-C4-Cl5 180°; O1-C2-C6-C7 71°; C2-C6-C7-C8 58°; C6-C7-C8-C9 81°, 0.00
2: O1-C2-C3-C4 -13°; C2-C3-C4-Cl5 -74°; O1-C2-C6-C7 -58°; C2-C6-C7-C8 -62°; C6-C7-C8-C9 95°, 0.77
3: O1-C2-C3-C4 0°; C2-C3-C4-Cl5 179°; O1-C2-C6-C7 -1°; C2-C6-C7-C8 -180°; C6-C7-C8-C9 88°, 0.83
4: O1-C2-C3-C4 58°; C2-C3-C4-Cl5 66°; O1-C2-C6-C7 0°; C2-C6-C7-C8 -178°; C6-C7-C8-C9 85°, 0.98

## O=C(CCCl)COC(F)(F)F

1: O1-C2-C3-C4 1°; C2-C3-C4-Cl5 180°; O1-C2-C6-O7 170°; C2-C6-O7-C8 166°; C6-O7-C8-F9 -64°, 0.00
2: O1-C2-C3-C4 4°; C2-C3-C4-Cl5 179°; O1-C2-C6-O7 168°; C2-C6-O7-C8 -97°; C6-O7-C8-F9 55°, 0.13
3: O1-C2-C3-C4 17°; C2-C3-C4-Cl5 73°; O1-C2-C6-O7 156°; C2-C6-O7-C8 168°; C6-O7-C8-F9 58°, 0.20
4: O1-C2-C3-C4 128°; C2-C3-C4-Cl5 -56°; O1-C2-C6-O7 152°; C2-C6-O7-C8 -87°; C6-O7-C8-F9 175°, 0.60
5: O1-C2-C3-C4 125°; C2-C3-C4-Cl5 -56°; O1-C2-C6-O7 151°; C2-C6-O7-C8 175°; C6-O7-C8-F9 60°, 0.69

## O=C(CCCl)Cc1ccco1

1: O1-C2-C3-C4 4°; C2-C3-C4-Cl5 -180°; O1-C2-C6-C7 146°; C2-C6-C7-C8 114°, 0.00
2: O1-C2-C3-C4 -2°; C2-C3-C4-Cl5 -179°; O1-C2-C6-C7 -129°; C2-C6-C7-C8 90°, 0.26
3: O1-C2-C3-C4 -8°; C2-C3-C4-Cl5 -180°; O1-C2-C6-C7 105°; C2-C6-C7-C8 -92°, 0.44
4: O1-C2-C3-C4 34°; C2-C3-C4-Cl5 70°; O1-C2-C6-C7 -114°; C2-C6-C7-C8 82°, 0.71
5: O1-C2-C3-C4 132°; C2-C3-C4-Cl5 -57°; O1-C2-C6-C7 133°; C2-C6-C7-C8 123°, 0.86

## O=C(CCF)CC(F)(F)F

1: O1-C2-C3-C4 -3°; C2-C3-C4-F5 -179°; O1-C2-C6-C7 -133°; C2-C6-C7-F8 49°, 0.00
2: O1-C2-C3-C4 78°; C2-C3-C4-F5 62°; O1-C2-C6-C7 106°; C2-C6-C7-F8 -178°, 0.10
3: O1-C2-C3-C4 136°; C2-C3-C4-F5 -53°; O1-C2-C6-C7 112°; C2-C6-C7-F8 66°, 0.38
4: O1-C2-C3-C4 0°; C2-C3-C4-F5 180°; O1-C2-C6-C7 0°; C2-C6-C7-F8 61°, 0.61

## O=C(CCF)Cc1ccc(Cl)cc1

1: O1-C2-C3-C4 7°; C2-C3-C4-F5 -180°; O1-C2-C6-C7 -100°; C2-C6-C7-C8 63°, 0.00
2: O1-C2-C3-C4 77°; C2-C3-C4-F5 64°; O1-C2-C6-C7 114°; C2-C6-C7-C8 -69°, 0.14
3: O1-C2-C3-C4 81°; C2-C3-C4-F5 64°; O1-C2-C6-C7 118°; C2-C6-C7-C8 109°, 0.18
4: O1-C2-C3-C4 -31°; C2-C3-C4-F5 -69°; O1-C2-C6-C7 111°; C2-C6-C7-C8 -55°, 0.27
5: O1-C2-C3-C4 -47°; C2-C3-C4-F5 176°; O1-C2-C6-C7 105°; C2-C6-C7-C8 -69°, 0.77